Calculated conformers (gas phase, atoms numbered as in the SMILES, hydrogens last, ±0.004 eV):

CCc1ccc2nc([N+](=O)[O-])[nH]c2c1:

| conformer | shape | relative energy (eV) |
| --- | --- | --- |
| 1 | C1-C2-C3-C4 72°; N7-C8-N9-O10 0° | 0.000 |
| 2 | C1-C2-C3-C4 -173°; N7-C8-N9-O10 1° | 0.022 |
| 3 | C1-C2-C3-C4 11°; N7-C8-N9-O10 180° | 0.055 |

CCc1nc2ccc(C(=O)OC)cc2[nH]1:

| conformer | shape | relative energy (eV) |
| --- | --- | --- |
| 1 | C1-C2-C3-N4 -19°; C7-C8-C9-O10 -179°; C8-C9-O11-C12 -180° | 0.000 |
| 2 | C1-C2-C3-N4 101°; C7-C8-C9-O10 180°; C8-C9-O11-C12 180° | 0.007 |
| 3 | C1-C2-C3-N4 -80°; C7-C8-C9-O10 -179°; C8-C9-O11-C12 180° | 0.009 |
| 4 | C1-C2-C3-N4 -20°; C7-C8-C9-O10 0°; C8-C9-O11-C12 -179° | 0.012 |
| 5 | C1-C2-C3-N4 -88°; C7-C8-C9-O10 0°; C8-C9-O11-C12 180° | 0.020 |

CCc1nc2ccc(C(N)=O)cc2[nH]1:

| conformer | shape | relative energy (eV) |
| --- | --- | --- |
| 1 | C1-C2-C3-N4 29°; C7-C8-C9-N10 17°; C8-C9-N10-H22 172° | 0.000 |
| 2 | C1-C2-C3-N4 114°; C7-C8-C9-N10 17°; C8-C9-N10-H22 21° | 0.006 |
| 3 | C1-C2-C3-N4 -2°; C7-C8-C9-N10 158°; C8-C9-N10-H22 -171° | 0.042 |
| 4 | C1-C2-C3-N4 -104°; C7-C8-C9-N10 -161°; C8-C9-N10-H22 171° | 0.052 |

CCc1nc2ccc(C3CC3)cc2[nH]1:

| conformer | shape | relative energy (eV) |
| --- | --- | --- |
| 1 | C1-C2-C3-N4 32°; C7-C8-C9-C10 37° | 0.000 |
| 2 | C1-C2-C3-N4 43°; C7-C8-C9-C10 -59° | 0.033 |
| 3 | C1-C2-C3-N4 89°; C7-C8-C9-C10 -57° | 0.035 |

CCc1nc2ccc(CN)cc2[nH]1:

| conformer | shape | relative energy (eV) |
| --- | --- | --- |
| 1 | C1-C2-C3-N4 1°; C7-C8-C9-N10 148°; C8-C9-N10-H23 176° | 0.000 |
| 2 | C1-C2-C3-N4 10°; C7-C8-C9-N10 83°; C8-C9-N10-H23 -57° | 0.008 |
| 3 | C1-C2-C3-N4 86°; C7-C8-C9-N10 149°; C8-C9-N10-H23 175° | 0.011 |
| 4 | C1-C2-C3-N4 94°; C7-C8-C9-N10 79°; C8-C9-N10-H23 -60° | 0.018 |
| 5 | C1-C2-C3-N4 -86°; C7-C8-C9-N10 86°; C8-C9-N10-H23 -58° | 0.020 |

CCc1nc2ccc(CO)cc2[nH]1:

| conformer | shape | relative energy (eV) |
| --- | --- | --- |
| 1 | C1-C2-C3-N4 -13°; C7-C8-C9-O10 108°; C8-C9-O10-H23 -51° | 0.000 |
| 2 | C1-C2-C3-N4 106°; C7-C8-C9-O10 122°; C8-C9-O10-H23 -53° | 0.006 |
| 3 | C1-C2-C3-N4 -9°; C7-C8-C9-O10 180°; C8-C9-O10-H23 -178° | 0.029 |
| 4 | C1-C2-C3-N4 -68°; C7-C8-C9-O10 -174°; C8-C9-O10-H23 -178° | 0.043 |
| 5 | C1-C2-C3-N4 -72°; C7-C8-C9-O10 -102°; C8-C9-O10-H23 179° | 0.078 |